Computed deprotonation enthalpies of C#CCC1C=C1CCO (gas phase, 298.15 K, ±0.02 eV)

{"ion_formed": "[C-]#CCC1C=C1CCO", "atom": "C", "deprotonation_enthalpy_ev": 16.063}
{"ion_formed": "C#CCC1C=C1CC[O-]", "atom": "O", "deprotonation_enthalpy_ev": 16.073}